## Calculated bond dissociation enthalpies (isolated molecules, 298.15 K, some bonds left out, machine-learned potential, ±0.02 eV)

### O=C(O)CCB(O)O

bond,radicals formed,bond dissociation enthalpy (eV)
C-O,O=[C]CCB(O)O + [OH],4.748
C-C,O=[C]O + [CH2]CB(O)O,4.027
C-C,[CH2]C(=O)O + [CH2]B(O)O,3.586
C-B,[CH2]CC(=O)O + O[B]O,4.529
B-O,O=C(O)CC[B]O + [OH],6.538
O-H,[O]C(=O)CCB(O)O + [H],4.777
C-H,O=C(O)[CH]CB(O)O + [H],3.876
C-H,O=C(O)C[CH]B(O)O + [H],4.160
O-H,[O]B(O)CCC(=O)O + [H],4.964

### OCCn1cnc(O)c1

bond,radicals formed,bond dissociation enthalpy (eV)
C-O,[OH] + [CH2]Cn1cnc(O)c1,4.155
C-C,[CH2]O + [CH2]n1cnc(O)c1,3.547
C-N,[CH2]CO + OC1=C[N]C=N1,3.204
C-O,OCCn1c[c]nc1 + [OH],5.084
O-H,[O]CCn1cnc(O)c1 + [H],4.644
C-H,O[CH]Cn1cnc(O)c1 + [H],4.192
C-H,OC[CH]n1cnc(O)c1 + [H],4.097
C-H,OCCn1[c]nc(O)c1 + [H],5.121
O-H,[O]c1cn(CCO)cn1 + [H],3.613
C-H,OCCn1[c]c(O)nc1 + [H],5.019

### C1CCSCSC1

bond,radicals formed,bond dissociation enthalpy (eV)
C-H,[CH]1CCSCSC1 + [H],4.138
C-H,[CH]1CCCSCS1 + [H],3.938
C-H,[CH]1SCCCCS1 + [H],3.724

### C#CC=CN

bond,radicals formed,bond dissociation enthalpy (eV)
C-C,[C]#C + [CH]=CN,6.215
C-N,[CH]=CC#C + [NH2],4.693
C-H,[C]#CC=CN + [H],5.167
C-H,C#C[C]=CN + [H],4.586
C-H,C#CC=[C]N + [H],4.782
N-H,C#CC=C[NH] + [H],3.763

### COC(=O)NC(=O)NF

bond,radicals formed,bond dissociation enthalpy (eV)
C-O,[CH3] + [O]C(=O)NC(=O)NF,4.013
C-O,C[O] + O=[C]NC(=O)NF,4.459
C-N,CO[C]=O + [NH]C(=O)NF,4.621
C-N,COC(=O)N[C]=O + [NH]F,3.514
F-N,COC(=O)NC([NH])=O + [F],3.100
C-H,[CH2]OC(=O)NC(=O)NF + [H],4.357
N-H,COC(=O)[N]C(=O)NF + [H],5.073
N-H,COC(=O)NC(=O)[N]F + [H],4.207

### N=Cc1cccs1

bond,radicals formed,bond dissociation enthalpy (eV)
C-C,[CH]=N + [c]1cccs1,4.788
N-H,[N]=Cc1cccs1 + [H],4.010
C-H,N=[C]c1cccs1 + [H],4.169
C-H,N=Cc1[c]ccs1 + [H],5.017
C-H,N=Cc1c[c]cs1 + [H],5.016
C-H,N=Cc1cc[c]s1 + [H],5.088

### CC1COC([N+](=O)[O-])C1

bond,radicals formed,bond dissociation enthalpy (eV)
C-C,[CH3] + O=[N+]([O-])C1C[CH]CO1,3.844
C-H,[CH2]C1COC([N+](=O)[O-])C1 + [H],4.411
C-H,C[C]1COC([N+](=O)[O-])C1 + [H],4.197
C-H,CC1[CH]OC([N+](=O)[O-])C1 + [H],4.188
C-H,CC1CO[C]([N+](=O)[O-])C1 + [H],3.977
C-H,CC1[CH]C([N+](=O)[O-])OC1 + [H],4.298
C-N,CC1C[CH]OC1 + O=[N+][O-],2.613

### CSC1CC(=O)N1

bond,radicals formed,bond dissociation enthalpy (eV)
C-S,[CH3] + O=C1CC([S])N1,3.250
C-S,C[S] + O=C1C[CH]N1,3.146
C-H,[CH2]SC1CC(=O)N1 + [H],4.090
C-H,CS[C]1CC(=O)N1 + [H],4.079
C-H,CSC1[CH]C(=O)N1 + [H],4.352
N-H,CSC1CC(=O)[N]1 + [H],4.673